Tautomers (calculated, isolated molecules, 298.15 K, ±0.018 eV)

tautomer A,tautomer B,ΔH (A to B) (eV),ΔG (A to B) (eV),B at equilibrium (%)
C=CC1(C(=N)O)CCC1,C=CC1(C(N)=O)CCC1,-0.555,-0.565,>99
C=CC1CC(=C(O)O)N1,C=CC1CC(C(=O)O)N1,-1.262,-1.221,>99
C=CC1CC(=C(N)O)N1,C=CC1CC(C(N)=O)N1,-1.225,-1.213,>99
C=CC1CC(C(=N)O)N1,C=CC1CC(C(N)=O)N1,-0.532,-0.547,>99